Deprotonation enthalpies of CN(C)c1cccnc1OS(=O)(=O)O, computed (gas phase, 298.15 K, ±0.03 eV)

ion formed: atom | deprotonation enthalpy (eV)
- CN(C)c1cccnc1OS(=O)(=O)[O-]: O | 13.699